**Calculated enthalpies of homolysis (gas phase, 298.15 K, machine-learned potential, ±1.9 kJ/mol)**

FC(F)(F)CCCCl:

bond: radicals formed | enthalpy of homolysis (kJ/mol)
C-F: [F] (fluorine atom) + F[C](F)CCCCl | 534
C-H: FC(F)(F)[CH]CCCl + [H] (hydrogen atom) | 429
C-C: F[C](F)F + [CH2]CCCl | 425
C-H: FC(F)(F)C[CH]CCl + [H] (hydrogen atom) | 416
C-H: FC(F)(F)CC[CH]Cl + [H] (hydrogen atom) | 410
C-C: [CH2]C(F)(F)F + [CH2]CCl | 387
C-C: [CH2]CC(F)(F)F + [CH2]Cl | 373
C-Cl: [CH2]CCC(F)(F)F + [Cl] (chlorine atom) | 355

FCCC(Cl)C(F)F:

C-F: F[CH]C(Cl)CCF + [F] (fluorine atom) | 497
C-F: [F] (fluorine atom) + [CH2]CC(Cl)C(F)F | 475
C-H: FCCC(Cl)[C](F)F + [H] (hydrogen atom) | 423
C-H: FC[CH]C(Cl)C(F)F + [H] (hydrogen atom) | 421
C-H: F[CH]CC(Cl)C(F)F + [H] (hydrogen atom) | 420
C-H: FCC[C](Cl)C(F)F + [H] (hydrogen atom) | 411
C-C: [CH2]F + [CH2]C(Cl)C(F)F | 388
C-C: FCC[CH]Cl + F[CH]F | 383
C-C: [CH2]CF + FC(F)[CH]Cl | 380
C-Cl: FCC[CH]C(F)F + [Cl] (chlorine atom) | 352

FCCC(Cl)Cl:

C-F: [F] (fluorine atom) + [CH2]CC(Cl)Cl | 472
C-H: FC[CH]C(Cl)Cl + [H] (hydrogen atom) | 423
C-H: F[CH]CC(Cl)Cl + [H] (hydrogen atom) | 418
C-H: FCC[C](Cl)Cl + [H] (hydrogen atom) | 401
C-C: [CH2]F + [CH2]C(Cl)Cl | 388
C-C: [CH2]CF + Cl[CH]Cl | 370
C-Cl: FCC[CH]Cl + [Cl] (chlorine atom) | 334

NC(=O)CCC(F)Cl:

N-H: [NH]C(=O)CCC(F)Cl + [H] (hydrogen atom) | 472
C-F: NC(=O)CC[CH]Cl + [F] (fluorine atom) | 471
C-H: NC(=O)C[CH]C(F)Cl + [H] (hydrogen atom) | 422
C-N: [NH2] (amino radical) + O=[C]CCC(F)Cl | 419
C-H: NC(=O)CC[C](F)Cl + [H] (hydrogen atom) | 416
C-H: NC(=O)[CH]CC(F)Cl + [H] (hydrogen atom) | 399
C-C: [CH2]CC(N)=O + F[CH]Cl | 392
C-C: [CH2]C(N)=O + [CH2]C(F)Cl | 371
C-C: N[C]=O + [CH2]CC(F)Cl | 371
C-Cl: NC(=O)CC[CH]F + [Cl] (chlorine atom) | 362

NCC(Cl)CCCO:

O-H: NCC(Cl)CCC[O] + [H] (hydrogen atom) | 444
N-H: [NH]CC(Cl)CCCO + [H] (hydrogen atom) | 429
C-H: NCC(Cl)C[CH]CO + [H] (hydrogen atom) | 406
C-H: NC[C](Cl)CCCO + [H] (hydrogen atom) | 406
C-H: NCC(Cl)[CH]CCO + [H] (hydrogen atom) | 405
C-H: NCC(Cl)CC[CH]O + [H] (hydrogen atom) | 401
C-O: [CH2]CCC(Cl)CN + [OH] (hydroxyl radical) | 399
C-H: N[CH]C(Cl)CCCO + [H] (hydrogen atom) | 381
C-C: [CH2]C(Cl)CN + [CH2]CO | 378
C-C: NC[CH]Cl + [CH2]CCO | 377
C-C: [CH2]CC(Cl)CN + [CH2]O | 366
C-N: [NH2] (amino radical) + [CH2]C(Cl)CCCO | 364
C-Cl: NC[CH]CCCO + [Cl] (chlorine atom) | 351
C-C: [CH2]N + OCCC[CH]Cl | 345

OC(Cl)CCCF:

C-F: [CH2]CCC(O)Cl + [F] (fluorine atom) | 472
O-H: [O]C(Cl)CCCF + [H] (hydrogen atom) | 444
C-H: OC(Cl)CC[CH]F + [H] (hydrogen atom) | 417
C-H: OC(Cl)[CH]CCF + [H] (hydrogen atom) | 416
C-H: OC(Cl)C[CH]CF + [H] (hydrogen atom) | 413
C-O: [OH] (hydroxyl radical) + FCCC[CH]Cl | 402
C-H: O[C](Cl)CCCF + [H] (hydrogen atom) | 397
C-C: [CH2]CC(O)Cl + [CH2]F | 385
C-C: [CH2]C(O)Cl + [CH2]CF | 380
C-C: O[CH]Cl + [CH2]CCF | 370
C-Cl: O[CH]CCCF + [Cl] (chlorine atom) | 351

OCC(Cl)CCCl:

O-H: [O]CC(Cl)CCCl + [H] (hydrogen atom) | 446
C-H: OCC(Cl)[CH]CCl + [H] (hydrogen atom) | 414
C-H: OC[C](Cl)CCCl + [H] (hydrogen atom) | 411
C-H: OCC(Cl)C[CH]Cl + [H] (hydrogen atom) | 410
C-O: [OH] (hydroxyl radical) + [CH2]C(Cl)CCCl | 398
C-H: O[CH]C(Cl)CCCl + [H] (hydrogen atom) | 396
C-C: OC[CH]Cl + [CH2]CCl | 377
C-C: [CH2]C(Cl)CO + [CH2]Cl | 371
C-Cl: OC[CH]CCCl + [Cl] (chlorine atom) | 364
C-C: [CH2]O + Cl[CH]CCCl | 364
C-Cl: [CH2]CC(Cl)CO + [Cl] (chlorine atom) | 357

OCC(Cl)CCS:

O-H: [O]CC(Cl)CCS + [H] (hydrogen atom) | 445
C-H: OC[C](Cl)CCS + [H] (hydrogen atom) | 410
C-H: OCC(Cl)[CH]CS + [H] (hydrogen atom) | 409
C-O: [OH] (hydroxyl radical) + [CH2]C(Cl)CCS | 397
C-H: OCC(Cl)C[CH]S + [H] (hydrogen atom) | 396
C-H: O[CH]C(Cl)CCS + [H] (hydrogen atom) | 396
C-C: OC[CH]Cl + [CH2]CS | 375
C-Cl: OC[CH]CCS + [Cl] (chlorine atom) | 365
S-H: OCC(Cl)CC[S] + [H] (hydrogen atom) | 364
C-C: [CH2]O + SCC[CH]Cl | 362
C-C: [CH2]C(Cl)CO + [CH2]S | 349
C-S: [CH2]CC(Cl)CO + [SH] (sulfanyl radical) | 315